Calculated positions (Å), relaxed positions (Å), forces (kcal/mol/Å, ±0.2) and work on the way back, half of force times distance (kcal/mol), a distorted molecule. Atoms in the order of the SMILES, hydrogens last

## C=C[C@H](CC)OC/C=C/c1ccco1

| atom | x (Å) | y (Å) | z (Å) | x0 (Å) | y0 (Å) | z0 (Å) | Fx (kcal/mol/Å) | Fy (kcal/mol/Å) | Fz (kcal/mol/Å) | work (kcal/mol) |
| --- | --- | --- | --- | --- | --- | --- | --- | --- | --- | --- |
| C1 | 2.846 | 1.095 | 0.274 | 2.908 | 1.073 | 0.285 | 65.1 | -35.8 | -33.2 | 2.2 |
| C2 | 2.822 | -0.187 | -0.127 | 2.824 | -0.199 | -0.102 | -69.2 | -3.0 | 32.2 | 0.4 |
| C3 | 1.585 | -1.135 | 0.198 | 1.643 | -1.082 | 0.169 | 131.9 | -56.3 | -120.0 | 4.1 |
| C4 | 1.982 | -2.290 | 1.054 | 2.021 | -2.283 | 1.019 | 86.0 | -59.4 | -48.3 | 2.3 |
| C5 | 0.910 | -3.261 | 1.385 | 0.824 | -3.156 | 1.362 | -67.1 | 199.5 | 11.2 | 13.2 |
| O6 | 1.066 | -1.605 | -1.103 | 1.112 | -1.596 | -1.050 | 21.5 | 25.1 | 39.9 | 1.7 |
| C7 | 0.633 | -0.491 | -1.883 | 0.491 | -0.612 | -1.866 | -449.8 | -432.2 | 59.4 | 58.6 |
| C8 | -0.929 | -0.152 | -1.302 | -0.770 | -0.086 | -1.259 | 414.1 | 386.9 | -130.2 | 42.9 |
| C9 | -0.981 | 1.171 | -1.064 | -0.954 | 1.210 | -0.976 | -56.5 | 24.0 | 55.7 | 2.2 |
| C10 | -2.147 | 1.802 | -0.359 | -2.150 | 1.774 | -0.396 | 26.2 | 21.2 | -1.5 | -0.3 |
| C11 | -2.436 | 3.109 | 0.100 | -2.464 | 3.047 | -0.023 | 21.8 | -57.5 | -44.3 | 4.2 |
| C12 | -3.762 | 3.066 | 0.481 | -3.792 | 3.001 | 0.503 | -68.9 | 8.5 | 22.3 | 1.0 |
| C13 | -4.251 | 1.774 | 0.318 | -4.183 | 1.707 | 0.408 | 84.9 | 36.7 | -1.7 | 1.6 |
| O14 | -3.173 | 1.003 | -0.107 | -3.199 | 0.943 | -0.137 | -36.1 | -5.1 | -6.0 | 0.7 |
| H15 | 2.113 | 1.603 | 0.783 | 2.094 | 1.545 | 0.820 | -38.6 | 17.4 | 29.1 | 0.4 |
| H16 | 3.792 | 1.612 | 0.097 | 3.787 | 1.668 | 0.087 | -11.5 | 6.1 | -2.8 | 0.2 |
| H17 | 3.554 | -0.579 | -0.781 | 3.640 | -0.662 | -0.647 | 20.1 | -11.8 | -6.0 | 1.0 |
| H18 | 0.978 | -0.660 | 0.759 | 0.873 | -0.499 | 0.688 | -116.0 | 89.2 | 70.3 | 10.8 |
| H19 | 2.456 | -1.846 | 1.902 | 2.496 | -1.912 | 1.928 | 9.1 | 0.7 | 17.3 | 0.4 |
| H20 | 2.835 | -2.916 | 0.457 | 2.771 | -2.863 | 0.476 | -36.4 | 35.1 | 30.9 | 2.4 |
| H21 | 0.997 | -3.997 | 1.975 | 1.120 | -3.990 | 1.997 | 41.6 | -127.6 | 94.1 | 3.1 |
| H22 | 0.115 | -2.576 | 2.036 | 0.067 | -2.580 | 1.895 | 31.0 | -36.2 | -37.9 | 2.0 |
| H23 | 0.438 | -3.492 | 0.532 | 0.370 | -3.556 | 0.459 | -43.9 | -27.2 | -69.3 | 4.9 |
| H24 | 0.200 | -1.189 | -2.912 | 0.278 | -1.123 | -2.804 | 41.9 | 55.1 | 52.7 | 6.3 |
| H25 | 1.203 | 0.072 | -2.091 | 1.179 | 0.213 | -2.070 | 302.6 | 323.0 | -103.0 | 18.1 |
| H26 | -1.461 | -0.753 | -1.109 | -1.548 | -0.806 | -1.033 | -294.3 | -334.0 | 97.7 | 25.4 |
| H27 | -0.197 | 1.929 | -1.078 | -0.164 | 1.922 | -1.185 | 8.0 | -18.0 | -17.8 | 1.1 |
| H28 | -1.857 | 3.953 | -0.144 | -1.821 | 3.905 | -0.112 | 14.5 | 18.7 | 3.8 | -0.1 |
| H29 | -4.356 | 3.940 | 0.839 | -4.374 | 3.814 | 0.896 | 13.0 | -24.1 | -8.2 | 1.2 |
| H30 | -5.032 | 1.202 | 0.650 | -5.087 | 1.188 | 0.666 | -44.7 | -18.9 | 13.6 | 1.5 |

Sum of the work: 213.2 kcal/mol. Energy above the relaxed shape: 191.6 kcal/mol